# Bond strengths, calculated (isolated molecules, 298.15 K, machine-learned potential, ±0.5 kcal/mol)

## NCC1CCN(C(=O)O)CC1

{"bond": "O-H", "radicals_formed": "NCC1CCN(C([O])=O)CC1 + hydrogen atom ([H])", "bond_dissociation_enthalpy_kcal_per_mol": 107.6}
{"bond": "C-O", "radicals_formed": "NCC1CCN([C]=O)CC1 + hydroxyl radical ([OH])", "bond_dissociation_enthalpy_kcal_per_mol": 107.5}
{"bond": "C-H", "radicals_formed": "NCC1[CH]CN(C(=O)O)CC1 + hydrogen atom ([H])", "bond_dissociation_enthalpy_kcal_per_mol": 100.6}
{"bond": "N-H", "radicals_formed": "[NH]CC1CCN(C(=O)O)CC1 + hydrogen atom ([H])", "bond_dissociation_enthalpy_kcal_per_mol": 99.2}
{"bond": "C-N", "radicals_formed": "NCC1CC[N]CC1 + O=[C]O", "bond_dissociation_enthalpy_kcal_per_mol": 97.8}
{"bond": "C-H", "radicals_formed": "NC[C]1CCN(C(=O)O)CC1 + hydrogen atom ([H])", "bond_dissociation_enthalpy_kcal_per_mol": 97.7}
{"bond": "C-H", "radicals_formed": "NCC1C[CH]N(C(=O)O)CC1 + hydrogen atom ([H])", "bond_dissociation_enthalpy_kcal_per_mol": 93.9}
{"bond": "C-H", "radicals_formed": "N[CH]C1CCN(C(=O)O)CC1 + hydrogen atom ([H])", "bond_dissociation_enthalpy_kcal_per_mol": 92.5}
{"bond": "C-N", "radicals_formed": "amino radical ([NH2]) + [CH2]C1CCN(C(=O)O)CC1", "bond_dissociation_enthalpy_kcal_per_mol": 86.1}
{"bond": "C-C", "radicals_formed": "[CH2]N + O=C(O)N1CC[CH]CC1", "bond_dissociation_enthalpy_kcal_per_mol": 81.8}

## NCC1CCN(C(F)(F)F)CC1

{"bond": "C-F", "radicals_formed": "NCC1CCN([C](F)F)CC1 + fluorine atom ([F])", "bond_dissociation_enthalpy_kcal_per_mol": 125.4}
{"bond": "C-H", "radicals_formed": "NCC1[CH]CN(C(F)(F)F)CC1 + hydrogen atom ([H])", "bond_dissociation_enthalpy_kcal_per_mol": 100.6}
{"bond": "N-H", "radicals_formed": "[NH]CC1CCN(C(F)(F)F)CC1 + hydrogen atom ([H])", "bond_dissociation_enthalpy_kcal_per_mol": 99.3}
{"bond": "C-H", "radicals_formed": "NC[C]1CCN(C(F)(F)F)CC1 + hydrogen atom ([H])", "bond_dissociation_enthalpy_kcal_per_mol": 97.9}
{"bond": "C-N", "radicals_formed": "NCC1CC[N]CC1 + F[C](F)F", "bond_dissociation_enthalpy_kcal_per_mol": 97.8}
{"bond": "C-H", "radicals_formed": "NCC1C[CH]N(C(F)(F)F)CC1 + hydrogen atom ([H])", "bond_dissociation_enthalpy_kcal_per_mol": 95.1}
{"bond": "C-H", "radicals_formed": "N[CH]C1CCN(C(F)(F)F)CC1 + hydrogen atom ([H])", "bond_dissociation_enthalpy_kcal_per_mol": 92.2}
{"bond": "C-N", "radicals_formed": "amino radical ([NH2]) + [CH2]C1CCN(C(F)(F)F)CC1", "bond_dissociation_enthalpy_kcal_per_mol": 85.9}
{"bond": "C-C", "radicals_formed": "[CH2]N + FC(F)(F)N1CC[CH]CC1", "bond_dissociation_enthalpy_kcal_per_mol": 82.2}

## NCC1CCN(C2CC2)CC1

{"bond": "C-H", "radicals_formed": "NCC1CCN(C2[CH]C2)CC1 + hydrogen atom ([H])", "bond_dissociation_enthalpy_kcal_per_mol": 109.4}
{"bond": "C-H", "radicals_formed": "NCC1[CH]CN(C2CC2)CC1 + hydrogen atom ([H])", "bond_dissociation_enthalpy_kcal_per_mol": 100.3}
{"bond": "C-H", "radicals_formed": "NCC1CCN([C]2CC2)CC1 + hydrogen atom ([H])", "bond_dissociation_enthalpy_kcal_per_mol": 99.3}
{"bond": "N-H", "radicals_formed": "[NH]CC1CCN(C2CC2)CC1 + hydrogen atom ([H])", "bond_dissociation_enthalpy_kcal_per_mol": 99.1}
{"bond": "C-H", "radicals_formed": "NC[C]1CCN(C2CC2)CC1 + hydrogen atom ([H])", "bond_dissociation_enthalpy_kcal_per_mol": 97.7}
{"bond": "C-H", "radicals_formed": "NCC1C[CH]N(C2CC2)CC1 + hydrogen atom ([H])", "bond_dissociation_enthalpy_kcal_per_mol": 92.6}
{"bond": "C-H", "radicals_formed": "N[CH]C1CCN(C2CC2)CC1 + hydrogen atom ([H])", "bond_dissociation_enthalpy_kcal_per_mol": 92.2}
{"bond": "C-N", "radicals_formed": "NCC1CC[N]CC1 + [CH]1CC1", "bond_dissociation_enthalpy_kcal_per_mol": 92.0}
{"bond": "C-N", "radicals_formed": "amino radical ([NH2]) + [CH2]C1CCN(C2CC2)CC1", "bond_dissociation_enthalpy_kcal_per_mol": 85.6}
{"bond": "C-C", "radicals_formed": "[CH2]N + [CH]1CCN(C2CC2)CC1", "bond_dissociation_enthalpy_kcal_per_mol": 81.9}